Computed isomers (isolated molecules, 298.15 K, ±0.3 kcal/mol)

C12H20N4O2

| isomer | enthalpy above the lowest of these (kcal/mol) |
| --- | --- |
| C#CN1CCNC[C@@H](NC(=O)[C@H]2NCCCO2)C1 | 4.3 |
| C#CN1CCNC[C@@H](NC(=O)[C@@H]2NCCCO2)C1 | 0.0 |

C5H11FN2O3

| isomer | enthalpy above the lowest of these (kcal/mol) |
| --- | --- |
| CO[C@@]1(N(O)CO)NC[C@@H]1F | 1.5 |
| CO[C@@]1(N(O)CO)NC[C@H]1F | 0.0 |

C14H23ClN4

| isomer | enthalpy above the lowest of these (kcal/mol) |
| --- | --- |
| C[C@@H]1N[C@@]2(Cl)CC[C@H]2CCCN1CNc1cc[nH]c1 | 3.7 |
| C[C@@H]1N[C@@]2(Cl)CC[C@@H]2CCCN1CNc1cc[nH]c1 | 2.7 |
| C[C@@H]1N[C@]2(Cl)CC[C@@H]2CCCN1CNc1cc[nH]c1 | 1.4 |
| C[C@@H]1N[C@]2(Cl)CC[C@H]2CCCN1CNc1cc[nH]c1 | 0.0 |